Geometry and vibrations of NC(=O)N1CO[C@@H]2N[C@@H](OCC3CCCC3)C[C@]2(C(F)F)C1, C14H23F2N3O3 (calculated, isolated molecules, Å, at the energy minimum)

45
C14H23F2N3O3
N 0.342 -5.666 0.676
C 0.201 -4.525 1.436
O -0.699 -4.397 2.246
N 1.150 -3.542 1.214
C 1.735 -3.324 -0.081
O 0.889 -2.531 -0.890
C 0.626 -1.257 -0.350
N 1.811 -0.412 -0.328
C 1.453 0.748 0.440
O 0.680 1.614 -0.381
C 0.543 2.920 0.152
C -0.532 3.653 -0.623
C -1.899 2.927 -0.559
C -2.145 2.405 -1.975
C -1.515 3.485 -2.852
C -0.203 3.787 -2.127
C 0.610 0.182 1.595
C 0.203 -1.232 1.137
C -1.284 -1.468 1.298
F -1.986 -0.559 0.559
F -1.637 -1.260 2.595
C 0.997 -2.285 1.931
H -0.246 -6.411 1.008
H 1.270 -5.950 0.420
H 1.871 -4.251 -0.624
H 2.693 -2.821 0.059
H -0.168 -0.856 -0.980
H 2.103 -0.152 -1.262
H 2.343 1.286 0.778
H 0.260 2.869 1.210
H 1.505 3.443 0.086
H -0.619 4.643 -0.171
H -1.908 2.131 0.184
H -2.681 3.639 -0.292
H -3.200 2.234 -2.187
H -1.613 1.463 -2.116
H -2.155 4.371 -2.858
H -1.367 3.175 -3.886
H 0.207 4.766 -2.373
H 0.539 3.036 -2.401
H -0.256 0.816 1.766
H 1.179 0.136 2.523
H -1.613 -2.465 1.014
H 0.518 -2.473 2.888
H 2.000 -1.895 2.104

Frequencies (harmonic, cm-1): 16, 27, 43, 53, 68, 81, 88, 95, 113, 139, 169, 193, 200, 230, 270, 279, 303, 335, 348, 355, 406, 431, 446, 460, 481, 508, 527, 533, 558, 570, 582, 597, 603, 638, 647, 736, 756, 787, 788, 820, 840, 852, 865, 870, 900, 914, 926, 935, 959, 973, 988, 996, 1010, 1028, 1037, 1042, 1058, 1065, 1082, 1100, 1108, 1115, 1134, 1148, 1158, 1163, 1172, 1187, 1196, 1203, 1239, 1244, 1263, 1264, 1277, 1282, 1301, 1316, 1324, 1330, 1336, 1342, 1350, 1357, 1358, 1372, 1376, 1386, 1388, 1401, 1412, 1427, 1434, 1439, 1460, 1462, 1482, 1488, 1492, 1495, 1496, 1516, 1522, 1524, 1633, 1762, 2977, 3017, 3028, 3033, 3041, 3048, 3052, 3056, 3065, 3067, 3074, 3075, 3095, 3100, 3105, 3112, 3133, 3136, 3149, 3172, 3538, 3590, 3706
Zero-point energy: 10.490 eV
Entropy at 298.15 K (vibrations below 60 cm^-1 counted as 60): 615.6 J/(mol K)
Rotational constants (GHz): 0.610, 0.157, 0.149